## Computed deprotonation enthalpies (gas phase, 298.15 K, ±0.03 eV)

### C#CCNC(=O)c1cccc(Cl)c1

ion formed                 atom  deprotonation enthalpy (eV)
C#CC[N-]C(=O)c1cccc(Cl)c1  N     14.869
[C-]#CCNC(=O)c1cccc(Cl)c1  C     15.897

### C#CCNC(=O)c1cccc(N(C)C)c1

ion formed                    atom  deprotonation enthalpy (eV)
C#CC[N-]C(=O)c1cccc(N(C)C)c1  N     15.127
[C-]#CCNC(=O)c1cccc(N(C)C)c1  C     16.055

### C#CCNC(=O)c1cccc(N)c1

ion formed                 atom  deprotonation enthalpy (eV)
C#CC[N-]C(=O)c1cccc(N)c1   N     15.133
C#CCNC(=O)c1cccc([NH-])c1  N     15.595
[C-]#CCNC(=O)c1cccc(N)c1   C     16.036

### C#CCNC(=O)c1cccc(S(C)(=O)=O)c1

ion formed                           atom  deprotonation enthalpy (eV)
C#CC[N-]C(=O)c1cccc(S(C)(=O)=O)c1    N     14.707
C#CCNC(=O)c1cccc(S([CH2-])(=O)=O)c1  C     15.528
[C-]#CCNC(=O)c1cccc(S(C)(=O)=O)c1    C     15.834

### C#CCNC(=O)c1cccc(SC)c1

ion formed                 atom  deprotonation enthalpy (eV)
C#CC[N-]C(=O)c1cccc(SC)c1  N     14.983
[C-]#CCNC(=O)c1cccc(SC)c1  C     15.848

### C#Cc1cccc(C(=O)NC)c1

ion formed               atom  deprotonation enthalpy (eV)
C#Cc1cccc(C(=O)[N-]C)c1  N     15.206
[C-]#Cc1cccc(C(=O)NC)c1  C     15.875

### C#Cc1cccc(C(=O)NCC(=O)OC)c1

ion formed                       atom  deprotonation enthalpy (eV)
C#Cc1cccc(C(=O)[N-]CC(=O)OC)c1   N     15.070
C#Cc1cccc(C(=O)N[CH-]C(=O)OC)c1  C     15.378
[C-]#Cc1cccc(C(=O)NCC(=O)OC)c1   C     15.909

### C#Cc1cccc(C(=O)NCC(C)(C)C)c1

ion formed                       atom  deprotonation enthalpy (eV)
C#Cc1cccc(C(=O)[N-]CC(C)(C)C)c1  N     15.122
[C-]#Cc1cccc(C(=O)NCC(C)(C)C)c1  C     15.859